Enthalpies of isomers (calculated, isolated molecules, 298.15 K, from a machine-learned potential, ±1 kJ/mol)

C11H15OP

isomer	enthalpy above the lowest of these (kJ/mol)
CP(C)C/C=C\Oc1ccccc1	0.0
CP(C)C/C=C/Oc1ccccc1	5.9

C10H14Si

isomer	enthalpy above the lowest of these (kJ/mol)
CC/C=C\c1cccc([SiH3])c1	7.9
CC/C=C/c1cccc([SiH3])c1	0.0

C6H6FNS

isomer	enthalpy above the lowest of these (kJ/mol)
Fc1nc(C2CC2)cs1	84.6
F[N@]1C[C@H]1c1cccs1	283.6
FCc1ncccc1S	1.9
F[C@H]1N[C@@H]1c1cccs1	107.2
CSc1ncccc1F	0.0
CSc1cncc(F)c1	13.7

C12H21NO

isomer	enthalpy above the lowest of these (kJ/mol)
C1C[C@H]2CC[C@@H]3CCNCOC[C@]23C1	3.5
C1C[C@H]2CC[C@@H]3CCNCOC[C@@]23C1	71.9
C1C[C@H]2CC[C@H]3CCNCOC[C@]23C1	0.0
C1C[C@H]2CC[C@H]3CCNCOC[C@@]23C1	49.8

C10H12N2O3

isomer	enthalpy above the lowest of these (kJ/mol)
CO/C(CC(=O)O)=N\Cc1ccncc1	10.4
CO/C(CC(=O)O)=N/Cc1ccncc1	0.0

C10H22O2SSi

isomer	enthalpy above the lowest of these (kJ/mol)
C[Si](C)(C)[C@@H]1CC[C@@H](S(C)(=O)=O)CC1	0.0
C[Si](C)(C)[C@@H]1CC[C@H](S(C)(=O)=O)CC1	6.6

C16H13N3O4S

isomer	enthalpy above the lowest of these (kJ/mol)
CS(=O)(=O)[C@H]1Oc2ccccc2[C@H]1Oc1cnc2ccnnc2c1	13.1
CS(=O)(=O)[C@H]1Oc2ccccc2[C@@H]1Oc1cnc2ccnnc2c1	0.0

C16H21N3OS

isomer	enthalpy above the lowest of these (kJ/mol)
C#Cc1c[nH]c(NC(=O)[C@H]2CCNC[C@H]3CCS[C@@H]3C2)c1	0.0
C#Cc1c[nH]c(NC(=O)[C@H]2CCNC[C@@H]3CCS[C@@H]3C2)c1	10.4
C#Cc1c[nH]c(NC(=O)[C@H]2CCNC[C@@H]3CCS[C@H]3C2)c1	6.0
C#Cc1c[nH]c(NC(=O)[C@H]2CCNC[C@H]3CCS[C@H]3C2)c1	16.6